**Bond dissociation enthalpies, computed (gas phase, 298.15 K, some bonds left out, machine-learned potential, ±0.02 eV)**

O=C(CF)c1cccc([N+](=O)[O-])c1

bond  radicals formed                                         bond dissociation enthalpy (eV)
C-C   O=[C]c1cccc([N+](=O)[O-])c1 + [CH2]F                    3.574
C-F   [CH2]C(=O)c1cccc([N+](=O)[O-])c1 + fluorine atom ([F])  4.421
C-C   O=[C]CF + O=[N+]([O-])c1c[c]ccc1                        4.211
C-H   O=C([CH]F)c1cccc([N+](=O)[O-])c1 + hydrogen atom ([H])  3.924
C-H   O=C(CF)c1[c]ccc([N+](=O)[O-])c1 + hydrogen atom ([H])   4.907
C-H   O=C(CF)c1c[c]cc([N+](=O)[O-])c1 + hydrogen atom ([H])   4.931
C-H   O=C(CF)c1cc[c]c([N+](=O)[O-])c1 + hydrogen atom ([H])   5.020
C-H   O=C(CF)c1[c]c([N+](=O)[O-])ccc1 + hydrogen atom ([H])   4.968
C-N   O=C(CF)c1c[c]ccc1 + O=[N+][O-]                          3.143

CC(C)(C)COC(=O)O

bond  radicals formed                               bond dissociation enthalpy (eV)
C-C   methyl radical ([CH3]) + C[C](C)COC(=O)O      3.827
C-C   tert-butyl radical (C[C](C)C) + [CH2]OC(=O)O  3.838
C-O   [CH2]C(C)(C)C + [O]C(=O)O                     3.970
C-O   CC(C)(C)C[O] + O=[C]O                         4.398
C-O   CC(C)(C)CO[C]=O + hydroxyl radical ([OH])     4.841
C-H   [CH2]C(C)(C)COC(=O)O + hydrogen atom ([H])    4.451
C-H   CC(C)(C)[CH]OC(=O)O + hydrogen atom ([H])     4.313
O-H   CC(C)(C)COC([O])=O + hydrogen atom ([H])      4.765

peracetic acid (CC(=O)OO)

bond  radicals formed                      bond dissociation enthalpy (eV)
C-O   acetyl radical (C[C]=O) + [O]O       3.587
O-O   CC([O])=O + hydroxyl radical ([OH])  1.986
C-H   [CH2]C(=O)OO + hydrogen atom ([H])   4.292
O-H   CC(=O)O[O] + hydrogen atom ([H])     4.186

FCC1NC1C(F)(F)F

bond  radicals formed                           bond dissociation enthalpy (eV)
C-F   fluorine atom ([F]) + [CH2]C1NC1C(F)(F)F  4.740
C-C   [CH2]F + FC(F)(F)C1[CH]N1                 4.262
C-C   FCC1[CH]N1 + F[C](F)F                     4.509
C-F   FCC1NC1[C](F)F + fluorine atom ([F])      5.463
C-H   F[CH]C1NC1C(F)(F)F + hydrogen atom ([H])  4.241
C-H   FC[C]1NC1C(F)(F)F + hydrogen atom ([H])   4.526
N-H   FCC1[N]C1C(F)(F)F + hydrogen atom ([H])   4.241
C-H   FCC1N[C]1C(F)(F)F + hydrogen atom ([H])   4.585